# Reaction enthalpies from bond strengths, calculated (isolated molecules, 298.15 K, bond dissociation enthalpies in kcal/mol, machine-learned potential, ±0.5 kcal/mol)

CCCC(C)C1CC1 + bromine, BrBr -> bromomethane, CBr + CC(CCBr)C1CC1; broken C-C in CCCC(C)C1CC1 88.9, Br-Br in bromine, BrBr 46.0; formed C-Br in bromomethane, CBr 70.2, C-Br in CC(CCBr)C1CC1 72.0; ΔH 134.9 - 142.2 = -7.3 kcal/mol

CC(C)c1ccsn1 + hydrogen chloride, Cl -> Clc1ccsn1 + propane, CCC; broken C-C in CC(C)c1ccsn1 101.2, Cl-H in hydrogen chloride, Cl 103.0; formed C-Cl in Clc1ccsn1 94.4, C-H in propane, CCC 98.4; ΔH 204.2 - 192.8 = 11.4 kcal/mol

CC(C)C1CCN(S(C)(=O)=O)C(=O)C1 + hydrogen chloride, Cl -> chloromethane, CCl + CCC1CCN(S(C)(=O)=O)C(=O)C1; broken C-C in CC(C)C1CCN(S(C)(=O)=O)C(=O)C1 87.7, Cl-H in hydrogen chloride, Cl 103.0; formed C-Cl in chloromethane, CCl 83.6, C-H in CCC1CCN(S(C)(=O)=O)C(=O)C1 99.0; ΔH 190.7 - 182.6 = 8.1 kcal/mol